Computed positions (Å), relaxed positions (Å), forces (eV/Å, ±0.009) and work on the way back, half of force times distance (eV), distorted molecules. Atoms in the order of the SMILES, hydrogens last

**CC(C)[C@@H]1C[C@@H]1C1CCC1**

28
positions, relaxed positions, forces, work
C -2.477 -0.015 -0.492 -2.437 0.042 -0.473 0.615 3.654 1.980 0.135
C -1.383 1.128 -0.480 -1.366 1.127 -0.465 -0.372 -0.860 0.750 0.003
C -1.898 2.521 -0.624 -1.988 2.505 -0.658 -4.123 0.005 -1.151 0.205
C -0.620 1.106 0.807 -0.579 1.086 0.822 1.759 -0.914 1.973 0.060
C 0.782 1.718 0.935 0.806 1.664 0.895 0.020 -1.985 -4.878 0.151
C 0.640 0.198 1.007 0.603 0.176 1.033 -1.402 -0.442 2.400 0.062
C 1.120 -0.790 0.008 1.123 -0.751 -0.020 0.787 1.716 -1.343 0.053
C 0.691 -2.221 -0.065 0.625 -2.217 -0.059 -3.172 -0.990 -0.358 0.102
C 2.083 -2.652 -0.423 2.062 -2.650 -0.423 -0.082 -1.654 1.049 -0.001
C 2.517 -1.346 0.152 2.559 -1.304 0.148 4.465 2.644 -0.921 0.151
H -2.002 -0.913 -0.390 -1.999 -0.946 -0.346 1.177 -2.421 0.514 0.053
H -2.939 0.001 -1.412 -3.001 0.052 -1.407 -1.430 0.078 -1.942 0.041
H -3.186 0.160 0.346 -3.143 0.204 0.344 0.326 -0.225 -0.663 0.003
H -0.701 0.929 -1.307 -0.681 0.945 -1.298 0.124 -0.031 0.003 0.001
H -1.153 3.248 -0.685 -1.222 3.281 -0.678 1.294 1.055 0.125 -0.027
H -2.524 2.619 -1.565 -2.554 2.555 -1.588 0.781 -0.119 0.671 -0.016
H -2.671 2.819 0.150 -2.673 2.730 0.162 1.162 -0.466 -0.386 0.017
H -1.182 1.159 1.781 -1.193 1.242 1.703 0.182 0.111 -1.344 0.056
H 1.270 2.030 -0.092 1.239 2.006 -0.036 -1.086 -0.381 2.156 0.082
H 1.126 2.236 1.744 1.092 2.236 1.765 0.543 1.289 1.995 0.012
H 0.681 -0.279 2.070 0.706 -0.216 2.039 -0.012 1.085 -1.761 0.061
H 1.097 -0.378 -1.014 1.025 -0.305 -1.012 -0.265 0.117 0.225 0.014
H 0.357 -2.540 0.908 0.352 -2.552 0.943 0.125 -0.373 0.557 0.012
H -0.152 -2.471 -0.753 -0.177 -2.468 -0.750 0.628 0.154 0.321 -0.007
H 2.191 -2.764 -1.452 2.199 -2.696 -1.502 0.282 0.255 -1.889 0.057
H 2.425 -3.608 -0.009 2.446 -3.565 0.023 0.106 0.414 0.273 0.014
H 2.864 -1.422 1.168 2.810 -1.393 1.205 -0.209 -0.157 0.607 0.015
H 3.433 -0.717 -0.378 3.368 -0.791 -0.368 -2.226 -1.558 1.035 0.135

Sum of the work: 1.446 eV. Energy above the relaxed shape: 1.484 eV

**CN(C)/C=C/[C@@H](C=O)P(C)C**

27
positions, relaxed positions, forces, work
C -2.143 -1.627 -0.726 -2.161 -1.579 -0.719 -2.427 0.276 -0.628 0.026
N -0.884 -2.020 -0.378 -0.844 -2.036 -0.335 4.738 -1.996 1.003 0.132
C -0.470 -3.343 -0.856 -0.501 -3.342 -0.865 -4.166 0.978 -2.114 0.075
C 0.219 -1.130 -0.437 0.173 -1.096 -0.398 -1.919 -0.895 -0.055 0.028
C 0.061 0.158 -0.693 0.045 0.219 -0.636 -0.889 3.174 0.093 0.107
C 1.185 1.144 -0.542 1.198 1.156 -0.555 1.166 0.092 -0.848 0.014
C 1.112 2.320 -1.614 1.182 2.219 -1.616 4.258 -3.722 3.722 0.333
O 0.160 2.607 -2.193 0.199 2.551 -2.236 -3.578 1.646 -2.415 -0.064
P 1.323 2.162 1.106 1.370 2.127 1.063 2.113 -1.188 -1.715 0.107
C -0.336 2.498 1.396 -0.386 2.584 1.336 -3.697 3.731 -0.044 0.254
C 1.531 0.745 2.159 1.510 0.722 2.229 -1.236 -1.893 2.410 0.119
H -2.170 -1.266 -1.748 -2.200 -1.260 -1.770 -0.351 0.144 -0.627 0.013
H -2.417 -0.811 -0.092 -2.455 -0.737 -0.094 -0.510 0.656 0.370 0.034
H -2.916 -2.433 -0.603 -2.872 -2.388 -0.570 0.937 0.581 -0.056 0.033
H -1.246 -4.026 -0.484 -1.239 -4.072 -0.536 0.468 -0.227 -0.267 0.014
H 0.449 -3.591 -0.508 0.473 -3.643 -0.486 2.667 -0.736 1.012 0.062
H -0.497 -3.356 -2.003 -0.467 -3.352 -1.961 0.198 -0.210 1.310 0.030
H 1.197 -1.584 -0.273 1.155 -1.513 -0.195 -0.343 0.147 0.079 0.016
H -0.955 0.685 -0.908 -0.912 0.654 -0.882 1.823 -1.421 0.363 0.066
H 2.230 0.577 -0.584 2.155 0.629 -0.627 -1.908 1.390 -0.123 0.110
H 2.126 2.741 -1.650 2.145 2.738 -1.769 -0.019 0.927 -0.577 0.033
H -0.713 3.252 0.581 -0.719 3.251 0.540 0.825 -1.083 1.267 -0.028
H -0.493 3.096 2.354 -0.462 3.118 2.282 0.369 -0.818 -1.039 0.034
H -1.108 1.753 1.360 -1.035 1.710 1.366 0.047 -0.927 0.153 0.022
H 1.470 1.122 3.218 1.437 1.111 3.244 0.090 -0.354 -0.795 -0.010
H 2.457 0.187 2.102 2.485 0.248 2.121 0.453 0.307 -0.295 0.013
H 0.722 -0.075 2.091 0.725 -0.019 2.070 0.890 1.422 -0.184 0.043

Sum of the work: 1.615 eV. Energy above the relaxed shape: 1.610 eV

**C#C/C=N/OC(=O)Cc1ccc([N+](=O)[O-])cc1**

25
positions, relaxed positions, forces, work
C 4.262 -1.779 -1.225 4.262 -1.799 -1.208 -0.137 0.137 0.063 -0.001
C 3.624 -0.769 -1.261 3.665 -0.754 -1.284 -0.981 2.435 -0.987 0.010
C 2.950 0.539 -1.484 2.983 0.485 -1.434 3.287 -4.564 -1.155 0.149
N 2.247 0.879 -0.552 2.222 0.888 -0.487 -2.719 2.351 2.858 0.137
O 1.703 2.162 -0.906 1.669 2.125 -0.850 0.606 -0.602 0.618 0.018
C 0.881 2.629 0.047 0.753 2.611 0.054 -4.133 0.389 -0.218 0.260
O 0.275 3.650 -0.208 0.255 3.668 -0.196 1.239 -0.279 0.413 -0.012
C 0.337 1.706 1.211 0.411 1.760 1.253 3.777 4.441 1.978 0.301
C -0.574 0.690 0.865 -0.558 0.668 0.862 -2.592 -2.899 -0.571 0.012
C -0.256 -0.684 0.992 -0.195 -0.675 0.934 1.897 0.318 -0.969 0.087
C -1.097 -1.706 0.530 -1.095 -1.671 0.578 -0.799 1.656 1.265 0.059
C -2.417 -1.266 0.166 -2.357 -1.296 0.146 3.407 -3.374 0.494 0.148
N -3.297 -2.387 -0.204 -3.314 -2.344 -0.231 -4.228 8.538 -1.249 0.236
O -4.423 -1.947 -0.600 -4.432 -1.991 -0.576 0.960 -1.298 0.326 0.028
O -2.973 -3.468 -0.129 -2.936 -3.504 -0.176 2.000 -6.561 0.478 0.144
C -2.755 0.036 0.090 -2.748 0.031 0.057 -1.861 0.626 -0.639 0.002
C -1.874 1.018 0.456 -1.836 1.012 0.418 1.693 -1.782 0.200 0.034
H 4.794 -2.659 -1.141 4.784 -2.720 -1.131 0.652 -1.115 0.103 0.031
H 3.095 1.079 -2.363 3.114 1.068 -2.340 0.266 0.808 -1.333 -0.017
H 1.277 1.420 1.688 1.306 1.331 1.692 -0.301 -0.991 0.160 0.040
H -0.077 2.439 1.993 -0.057 2.438 1.963 0.236 -0.826 -1.475 0.025
H 0.834 -0.841 1.242 0.799 -0.942 1.262 -1.443 -0.366 -0.069 0.043
H -0.803 -2.748 0.659 -0.834 -2.716 0.627 -0.342 0.369 -0.377 0.017
H -3.742 0.260 -0.307 -3.740 0.274 -0.285 0.211 0.123 0.291 0.004
H -2.141 1.999 0.376 -2.116 2.055 0.353 -0.698 2.467 -0.204 0.063

Sum of the work: 1.818 eV. Energy above the relaxed shape: 1.768 eV